Conformers, calculated (gas phase, atoms numbered as in the SMILES, hydrogens last, from a machine-learned potential, ±0.4 kJ/mol):

**CC(=O)N/C(=N/O)n1nc(/N=C\N2CSc3nnoc3C2)nc1C**

conformer: shape | energy above the lowest (kJ/mol)
1: C1-C2-N4-C5 174°; C2-N4-C5-N6 140°; C5-N6-O7-H29 -176°; N4-C5-N8-N9 -41°; N9-C10-N11-C12 86° | 0.00
2: C1-C2-N4-C5 -173°; C2-N4-C5-N6 -134°; C5-N6-O7-H29 178°; N4-C5-N8-N9 48°; N9-C10-N11-C12 124° | 1.72
3: C1-C2-N4-C5 -165°; C2-N4-C5-N6 128°; C5-N6-O7-H29 26°; N4-C5-N8-N9 138°; N9-C10-N11-C12 -125°; hydrogen bond O7-H···N9 1.88 Å | 3.23
4: C1-C2-N4-C5 -8°; C2-N4-C5-N6 3°; C5-N6-O7-H29 177°; N4-C5-N8-N9 47°; N9-C10-N11-C12 125° | 3.59
5: C1-C2-N4-C5 10°; C2-N4-C5-N6 2°; C5-N6-O7-H29 -173°; N4-C5-N8-N9 -44°; N9-C10-N11-C12 119° | 11.21

**CC(=O)N/C(=N\O)n1nc(/N=C/N2CSc3nnoc3C2)nc1C**

1: C1-C2-N4-C5 -173°; C2-N4-C5-N6 -42°; C5-N6-O7-H29 35°; N4-C5-N8-N9 14°; N9-C10-N11-C12 -179°; hydrogen bond N4-H···N9 2.05 Å; hydrogen bond O7-H···O3 1.67 Å | 0.00
2: C1-C2-N4-C5 -168°; C2-N4-C5-N6 -43°; C5-N6-O7-H29 35°; N4-C5-N8-N9 12°; N9-C10-N11-C12 -176°; hydrogen bond N4-H···N9 2.04 Å; hydrogen bond O7-H···O3 1.67 Å | 0.23
3: C1-C2-N4-C5 170°; C2-N4-C5-N6 43°; C5-N6-O7-H29 -36°; N4-C5-N8-N9 -9°; N9-C10-N11-C12 -172°; hydrogen bond N4-H···N9 2.04 Å; hydrogen bond O7-H···O3 1.67 Å | 0.54
4: C1-C2-N4-C5 -168°; C2-N4-C5-N6 -43°; C5-N6-O7-H29 37°; N4-C5-N8-N9 5°; N9-C10-N11-C12 176°; hydrogen bond N4-H···N9 2.03 Å; hydrogen bond O7-H···O3 1.67 Å | 2.35
5: C1-C2-N4-C5 168°; C2-N4-C5-N6 40°; C5-N6-O7-H29 -38°; N4-C5-N8-N9 11°; N9-C10-N11-C12 180°; hydrogen bond N4-H···N9 2.06 Å; hydrogen bond O7-H···O3 1.66 Å | 2.69

**CC(=O)N/C(=N/OC[C@@H]1CCNC1)[C@@H]1C[C@@H]1Cl**

1: C1-C2-N4-C5 -173°; C2-N4-C5-N6 -159°; C5-N6-O7-C8 -173°; N6-O7-C8-C9 74°; O7-C8-C9-C10 178° | 0.00
2: C1-C2-N4-C5 -173°; C2-N4-C5-N6 -163°; C5-N6-O7-C8 176°; N6-O7-C8-C9 178°; O7-C8-C9-C10 177° | 0.36
3: C1-C2-N4-C5 -7°; C2-N4-C5-N6 -27°; C5-N6-O7-C8 -171°; N6-O7-C8-C9 176°; O7-C8-C9-C10 -67° | 0.40
4: C1-C2-N4-C5 -176°; C2-N4-C5-N6 134°; C5-N6-O7-C8 -168°; N6-O7-C8-C9 80°; O7-C8-C9-C10 -76° | 1.89
5: C1-C2-N4-C5 -8°; C2-N4-C5-N6 -29°; C5-N6-O7-C8 -174°; N6-O7-C8-C9 91°; O7-C8-C9-C10 -68° | 2.85

**CC(=O)N/C(=N/OC[C@@H]1CCNC1)[C@@H]1C[C@H]1Cl**

1: C1-C2-N4-C5 0°; C2-N4-C5-N6 1°; C5-N6-O7-C8 -165°; N6-O7-C8-C9 91°; O7-C8-C9-C10 57° | 0.00
2: C1-C2-N4-C5 -173°; C2-N4-C5-N6 139°; C5-N6-O7-C8 -167°; N6-O7-C8-C9 77°; O7-C8-C9-C10 180° | 2.26
3: C1-C2-N4-C5 16°; C2-N4-C5-N6 29°; C5-N6-O7-C8 -172°; N6-O7-C8-C9 71°; O7-C8-C9-C10 171° | 9.61
4: C1-C2-N4-C5 -5°; C2-N4-C5-N6 -8°; C5-N6-O7-C8 174°; N6-O7-C8-C9 179°; O7-C8-C9-C10 176° | 11.55